Deprotonation enthalpies of O=S(=O)(NCCc1ccccc1)c1ccccc1, computed (gas phase, 298.15 K, ±3 kJ/mol):

| ion formed | atom | deprotonation enthalpy (kJ/mol) |
| --- | --- | --- |
| O=S(=O)([N-]CCc1ccccc1)c1ccccc1 | N | 1430 |